# Bonds broken and formed (computed, gas phase, 298.15 K, bond dissociation enthalpies in kJ/mol, machine-learned potential, ±2 kJ/mol)

CC(C)n1nnnc1S + [H][H] (hydrogen) -> CCC (propane) + Sc1nnn[nH]1; broken C-N in CC(C)n1nnnc1S 375, H-H in [H][H] (hydrogen) 435; formed C-H in CCC (propane) 412, N-H in Sc1nnn[nH]1 420; ΔH 810 - 832 = -22 kJ/mol